## Computed enthalpies of isomers of C10H13NO3 (gas phase, 298.15 K, ±0.2 kcal/mol)

| isomer | enthalpy above the lowest of these (kcal/mol) |
| --- | --- |
| O=C1NC(=O)[C@@H](C2CCC2)[C@@H]1[C@@H]1CO1 | 0.0 |
| O=C1NC(=O)[C@@H](C2CCC2)[C@@H]1[C@H]1CO1 | 0.4 |
| O=C1NC(=O)[C@@H](C2CCC2)[C@H]1[C@@H]1CO1 | 1.4 |
| O=C1NC(=O)[C@@H](C2CCC2)[C@H]1[C@H]1CO1 | 1.5 |